**Calculated conformers (gas phase, atoms numbered as in the SMILES, hydrogens last, from a machine-learned potential, ±0.1 kcal/mol)**

**N#CCC(=O)OCC(F)(F)F**

conformer	shape	ΔE (kcal/mol)
1	C2-C3-C4-O5 0°; C3-C4-O6-C7 -180°; C4-O6-C7-C8 179°; O6-C7-C8-F9 -180°	0.00
2	C2-C3-C4-O5 -139°; C3-C4-O6-C7 176°; C4-O6-C7-C8 -102°; O6-C7-C8-F9 179°	0.03
3	C2-C3-C4-O5 6°; C3-C4-O6-C7 -176°; C4-O6-C7-C8 102°; O6-C7-C8-F9 62°	0.09
4	C2-C3-C4-O5 121°; C3-C4-O6-C7 179°; C4-O6-C7-C8 173°; O6-C7-C8-F9 179°	0.38

**CO[C@@H]1CCC=C[C@@H]1CCl**

conformer	shape	ΔE (kcal/mol)
1	C1-O2-C3-C4 -81°; C7-C8-C9-Cl10 175°	0.00
2	C1-O2-C3-C4 -167°; C7-C8-C9-Cl10 64°	0.82
3	C1-O2-C3-C4 -71°; C7-C8-C9-Cl10 -57°	2.35
4	C1-O2-C3-C4 -79°; C7-C8-C9-Cl10 145°	3.89
5	C1-O2-C3-C4 -69°; C7-C8-C9-Cl10 -44°	4.58

**CO[C@@H]1CCC=C[C@H]1CCl**

conformer	shape	ΔE (kcal/mol)
1	C1-O2-C3-C4 -82°; C7-C8-C9-Cl10 61°	0.00
2	C1-O2-C3-C4 -156°; C7-C8-C9-Cl10 -168°	1.13
3	C1-O2-C3-C4 52°; C7-C8-C9-Cl10 -67°	2.27
4	C1-O2-C3-C4 -68°; C7-C8-C9-Cl10 -61°	2.41
5	C1-O2-C3-C4 -155°; C7-C8-C9-Cl10 66°	3.09

**ONC1(/C=N/c2cnc3[nH]ccc3n2)CCCCCC1**

conformer	shape	ΔE (kcal/mol)
1	H21-O1-N2-C3 -89°; O1-N2-C3-C4 72°; N2-C3-C4-N5 -8°; C4-N5-C6-C7 -159°; hydrogen bond O1-H···N5 2.22 Å	0.00
2	H21-O1-N2-C3 86°; O1-N2-C3-C4 -72°; N2-C3-C4-N5 11°; C4-N5-C6-C7 172°; hydrogen bond O1-H···N5 2.18 Å	0.47
3	H21-O1-N2-C3 -65°; O1-N2-C3-C4 57°; N2-C3-C4-N5 12°; C4-N5-C6-C7 168°; hydrogen bond O1-H···N5 2.09 Å	0.57
4	H21-O1-N2-C3 121°; O1-N2-C3-C4 -76°; N2-C3-C4-N5 148°; C4-N5-C6-C7 -155°	0.90

**ONC1(/C=N\c2cnc3[nH]ccc3n2)CCCCCC1**

conformer	shape	ΔE (kcal/mol)
1	H21-O1-N2-C3 -106°; O1-N2-C3-C4 73°; N2-C3-C4-N5 23°; C4-N5-C6-C7 94°; hydrogen bond O1-H···N14 1.91 Å	0.00
2	H21-O1-N2-C3 126°; O1-N2-C3-C4 51°; N2-C3-C4-N5 18°; C4-N5-C6-C7 -132°; hydrogen bond N2-H···N14 2.06 Å	1.93
3	H21-O1-N2-C3 -124°; O1-N2-C3-C4 68°; N2-C3-C4-N5 29°; C4-N5-C6-C7 -110°	2.07
4	H21-O1-N2-C3 -127°; O1-N2-C3-C4 74°; N2-C3-C4-N5 -163°; C4-N5-C6-C7 124°	2.45
5	H21-O1-N2-C3 131°; O1-N2-C3-C4 -71°; N2-C3-C4-N5 -161°; C4-N5-C6-C7 107°	2.82

**Cc1nccc2c1C[C@@H](CCO/C=C/c1ccccc1)CC2**

conformer	shape	ΔE (kcal/mol)
1	C8-C9-C10-C11 -165°; C9-C10-C11-O12 179°; C10-C11-O12-C13 -177°; C11-O12-C13-C14 -1°; C13-C14-C15-C16 -2°	0.00
2	C8-C9-C10-C11 -175°; C9-C10-C11-O12 -79°; C10-C11-O12-C13 179°; C11-O12-C13-C14 -1°; C13-C14-C15-C16 -22°	0.29
3	C8-C9-C10-C11 -171°; C9-C10-C11-O12 54°; C10-C11-O12-C13 69°; C11-O12-C13-C14 -152°; C13-C14-C15-C16 24°	0.73
4	C8-C9-C10-C11 -56°; C9-C10-C11-O12 -58°; C10-C11-O12-C13 -179°; C11-O12-C13-C14 -176°; C13-C14-C15-C16 14°	0.76
5	C8-C9-C10-C11 -164°; C9-C10-C11-O12 -178°; C10-C11-O12-C13 81°; C11-O12-C13-C14 1°; C13-C14-C15-C16 164°	0.76